Calculated effects of one substituent (isolated molecules, 298.15 K, machine-learned potential, ±2 kJ/mol)

**Bond dissociation enthalpy**

substituent: molecule; product; bond dissociation enthalpy (kJ/mol)
ethyl: CCCC(N)CC=O; CCCC(N)[CH]C=O + [H]; 380
vinyl: C=CCC(N)CC=O; C=CCC(N)[CH]C=O + [H]; 380
acetyl: CC(=O)CC(N)CC=O; CC(=O)CC(N)[CH]C=O + [H]; 381
tert-butyl: CC(C)(C)CC(N)CC=O; CC(C)(C)CC(N)[CH]C=O + [H]; 382
methoxy: COCC(N)CC=O; COCC(N)[CH]C=O + [H]; 382
formyl: NC(CC=O)CC=O; NC([CH]C=O)CC=O + [H]; 382
methoxycarbonyl: COC(=O)CC(N)CC=O; COC(=O)CC(N)[CH]C=O + [H]; 383
acetoxy: CC(=O)OCC(N)CC=O; CC(=O)OCC(N)[CH]C=O + [H]; 383
cyclopropyl: NC(CC=O)CC1CC1; NC([CH]C=O)CC1CC1 + [H]; 383
aminomethyl: NCCC(N)CC=O; NCCC(N)[CH]C=O + [H]; 384
methylsulfonyl: CS(=O)(=O)CC(N)CC=O; CS(=O)(=O)CC(N)[CH]C=O + [H]; 385
hydroxy: NC(CO)CC=O; NC([CH]C=O)CO + [H]; 385
benzyl: NC(CC=O)CCc1ccccc1; NC([CH]C=O)CCc1ccccc1 + [H]; 385
ethynyl: C#CCC(N)CC=O; C#CCC(N)[CH]C=O + [H]; 385
methyl: CCC(N)CC=O; CCC(N)[CH]C=O + [H]; 386
isopropyl: CC(C)CC(N)CC=O; CC(C)CC(N)[CH]C=O + [H]; 386
dimethylamino: CN(C)CC(N)CC=O; CN(C)CC(N)[CH]C=O + [H]; 386
amino: NCC(N)CC=O; NCC(N)[CH]C=O + [H]; 386
cyano: N#CCC(N)CC=O; N#CCC(N)[CH]C=O + [H]; 386
bromo: NC(CBr)CC=O; NC([CH]C=O)CBr + [H]; 387
hydroxymethyl: NC(CC=O)CCO; NC([CH]C=O)CCO + [H]; 387
nitro: NC(CC=O)C[N+](=O)[O-]; NC([CH]C=O)C[N+](=O)[O-] + [H]; 387
H: CC(N)CC=O; CC(N)[CH]C=O + [H]; 388
carboxy: NC(CC=O)CC(=O)O; NC([CH]C=O)CC(=O)O + [H]; 388
carbamoyl: NC(=O)CC(N)CC=O; NC(=O)CC(N)[CH]C=O + [H]; 388
acetamido: CC(=O)NCC(N)CC=O; CC(=O)NCC(N)[CH]C=O + [H]; 388
trifluoromethyl: NC(CC=O)CC(F)(F)F; NC([CH]C=O)CC(F)(F)F + [H]; 389
fluoro: NC(CF)CC=O; NC([CH]C=O)CF + [H]; 389
methylthio: CSCC(N)CC=O; CSCC(N)[CH]C=O + [H]; 389
phenyl: NC(CC=O)Cc1ccccc1; NC([CH]C=O)Cc1ccccc1 + [H]; 390
mercapto: NC(CS)CC=O; NC([CH]C=O)CS + [H]; 390
chloro: NC(CCl)CC=O; NC([CH]C=O)CCl + [H]; 393

aminomethyl: Cc1cccc(NC(=O)CCN)c1; Cc1c[c]cc(NC(=O)CCN)c1 + [H]; 470
carbamoyl: Cc1cccc(NC(=O)CC(N)=O)c1; Cc1c[c]cc(NC(=O)CC(N)=O)c1 + [H]; 470
benzyl: Cc1cccc(NC(=O)CCc2ccccc2)c1; Cc1c[c]cc(NC(=O)CCc2ccccc2)c1 + [H]; 471
amino: Cc1cccc(NC(=O)CN)c1; Cc1c[c]cc(NC(=O)CN)c1 + [H]; 471
carboxy: Cc1cccc(NC(=O)CC(=O)O)c1; Cc1c[c]cc(NC(=O)CC(=O)O)c1 + [H]; 471
methoxycarbonyl: COC(=O)CC(=O)Nc1cccc(C)c1; COC(=O)CC(=O)Nc1c[c]cc(C)c1 + [H]; 471
methylthio: CSCC(=O)Nc1cccc(C)c1; CSCC(=O)Nc1c[c]cc(C)c1 + [H]; 471
cyclopropyl: Cc1cccc(NC(=O)CC2CC2)c1; Cc1c[c]cc(NC(=O)CC2CC2)c1 + [H]; 471
formyl: Cc1cccc(NC(=O)CC=O)c1; Cc1c[c]cc(NC(=O)CC=O)c1 + [H]; 471
dimethylamino: Cc1cccc(NC(=O)CN(C)C)c1; Cc1c[c]cc(NC(=O)CN(C)C)c1 + [H]; 471
phenyl: Cc1cccc(NC(=O)Cc2ccccc2)c1; Cc1c[c]cc(NC(=O)Cc2ccccc2)c1 + [H]; 471
acetamido: CC(=O)NCC(=O)Nc1cccc(C)c1; CC(=O)NCC(=O)Nc1c[c]cc(C)c1 + [H]; 471
ethyl: CCCC(=O)Nc1cccc(C)c1; CCCC(=O)Nc1c[c]cc(C)c1 + [H]; 471
isopropyl: Cc1cccc(NC(=O)CC(C)C)c1; Cc1c[c]cc(NC(=O)CC(C)C)c1 + [H]; 471
vinyl: C=CCC(=O)Nc1cccc(C)c1; C=CCC(=O)Nc1c[c]cc(C)c1 + [H]; 471
tert-butyl: Cc1cccc(NC(=O)CC(C)(C)C)c1; Cc1c[c]cc(NC(=O)CC(C)(C)C)c1 + [H]; 471
methoxy: COCC(=O)Nc1cccc(C)c1; COCC(=O)Nc1c[c]cc(C)c1 + [H]; 471
methyl: CCC(=O)Nc1cccc(C)c1; CCC(=O)Nc1c[c]cc(C)c1 + [H]; 471
H: CC(=O)Nc1cccc(C)c1; CC(=O)Nc1c[c]cc(C)c1 + [H]; 471
methylsulfonyl: Cc1cccc(NC(=O)CS(C)(=O)=O)c1; Cc1c[c]cc(NC(=O)CS(C)(=O)=O)c1 + [H]; 471
mercapto: Cc1cccc(NC(=O)CS)c1; Cc1c[c]cc(NC(=O)CS)c1 + [H]; 471
acetyl: CC(=O)CC(=O)Nc1cccc(C)c1; CC(=O)CC(=O)Nc1c[c]cc(C)c1 + [H]; 471
acetoxy: CC(=O)OCC(=O)Nc1cccc(C)c1; CC(=O)OCC(=O)Nc1c[c]cc(C)c1 + [H]; 471
fluoro: Cc1cccc(NC(=O)CF)c1; Cc1c[c]cc(NC(=O)CF)c1 + [H]; 471
hydroxymethyl: Cc1cccc(NC(=O)CCO)c1; Cc1c[c]cc(NC(=O)CCO)c1 + [H]; 472
bromo: Cc1cccc(NC(=O)CBr)c1; Cc1c[c]cc(NC(=O)CBr)c1 + [H]; 472
chloro: Cc1cccc(NC(=O)CCl)c1; Cc1c[c]cc(NC(=O)CCl)c1 + [H]; 472
trifluoromethyl: Cc1cccc(NC(=O)CC(F)(F)F)c1; Cc1c[c]cc(NC(=O)CC(F)(F)F)c1 + [H]; 472
ethynyl: C#CCC(=O)Nc1cccc(C)c1; C#CCC(=O)Nc1c[c]cc(C)c1 + [H]; 472
cyano: Cc1cccc(NC(=O)CC#N)c1; Cc1c[c]cc(NC(=O)CC#N)c1 + [H]; 472
hydroxy: Cc1cccc(NC(=O)CO)c1; Cc1c[c]cc(NC(=O)CO)c1 + [H]; 472
nitro: Cc1cccc(NC(=O)C[N+](=O)[O-])c1; Cc1c[c]cc(NC(=O)C[N+](=O)[O-])c1 + [H]; 472

**Loss of hydrogen from the alcohol**

substituent: molecule; product; reaction enthalpy (kJ/mol)
benzyl: CN(C)CC(O)CCc1ccccc1; CN(C)CC(=O)CCc1ccccc1 + [H][H]; 66
methylthio: CSCC(O)CN(C)C; CSCC(=O)CN(C)C + [H][H]; 68
tert-butyl: CN(C)CC(O)CC(C)(C)C; CN(C)CC(=O)CC(C)(C)C + [H][H]; 69
cyclopropyl: CN(C)CC(O)CC1CC1; CN(C)CC(=O)CC1CC1 + [H][H]; 69
isopropyl: CC(C)CC(O)CN(C)C; CC(C)CC(=O)CN(C)C + [H][H]; 69
acetyl: CC(=O)CC(O)CN(C)C; CC(=O)CC(=O)CN(C)C + [H][H]; 69
aminomethyl: CN(C)CC(O)CCN; CN(C)CC(=O)CCN + [H][H]; 70
phenyl: CN(C)CC(O)Cc1ccccc1; CN(C)CC(=O)Cc1ccccc1 + [H][H]; 70
methyl: CCC(O)CN(C)C; CCC(=O)CN(C)C + [H][H]; 70
acetoxy: CC(=O)OCC(O)CN(C)C; CC(=O)OCC(=O)CN(C)C + [H][H]; 70
ethyl: CCCC(O)CN(C)C; CCCC(=O)CN(C)C + [H][H]; 70
H: CC(O)CN(C)C; CC(=O)CN(C)C + [H][H]; 71
methoxycarbonyl: COC(=O)CC(O)CN(C)C; COC(=O)CC(=O)CN(C)C + [H][H]; 71
formyl: CN(C)CC(O)CC=O; CN(C)CC(=O)CC=O + [H][H]; 72
dimethylamino: CN(C)CC(O)CN(C)C; CN(C)CC(=O)CN(C)C + [H][H]; 73
amino: CN(C)CC(O)CN; CN(C)CC(=O)CN + [H][H]; 73
vinyl: C=CCC(O)CN(C)C; C=CCC(=O)CN(C)C + [H][H]; 73
carboxy: CN(C)CC(O)CC(=O)O; CN(C)CC(=O)CC(=O)O + [H][H]; 74
acetamido: CC(=O)NCC(O)CN(C)C; CC(=O)NCC(=O)CN(C)C + [H][H]; 75
mercapto: CN(C)CC(O)CS; CN(C)CC(=O)CS + [H][H]; 75
carbamoyl: CN(C)CC(O)CC(N)=O; CN(C)CC(=O)CC(N)=O + [H][H]; 77
methylsulfonyl: CN(C)CC(O)CS(C)(=O)=O; CN(C)CC(=O)CS(C)(=O)=O + [H][H]; 78
ethynyl: C#CCC(O)CN(C)C; C#CCC(=O)CN(C)C + [H][H]; 79
phosphono: CN(C)CC(O)CP(=O)(O)O; CN(C)CC(=O)CP(=O)(O)O + [H][H]; 80
cyano: CN(C)CC(O)CC#N; CN(C)CC(=O)CC#N + [H][H]; 80
trifluoromethyl: CN(C)CC(O)CC(F)(F)F; CN(C)CC(=O)CC(F)(F)F + [H][H]; 80
bromo: CN(C)CC(O)CBr; CN(C)CC(=O)CBr + [H][H]; 81
methoxy: COCC(O)CN(C)C; COCC(=O)CN(C)C + [H][H]; 81
nitro: CN(C)CC(O)C[N+](=O)[O-]; CN(C)CC(=O)C[N+](=O)[O-] + [H][H]; 81
chloro: CN(C)CC(O)CCl; CN(C)CC(=O)CCl + [H][H]; 83
fluoro: CN(C)CC(O)CF; CN(C)CC(=O)CF + [H][H]; 85